**Calculated effects of one substituent (gas phase, 298.15 K, ±0.5 kcal/mol)**

Addition of methanol to the carbonyl group with CO

substituent: molecule | product | reaction enthalpy (kcal/mol)
hydroxymethyl: O=C(CO)C[SiH3] | COC(O)(CO)C[SiH3] | -7.4
H: O=CC[SiH3] | COC(O)C[SiH3] | -11.0
chloromethyl: O=C(C[SiH3])CCl | COC(O)(C[SiH3])CCl | -8.9
silyl: O=C([SiH3])C[SiH3] | COC(O)([SiH3])C[SiH3] | -8.6
carboxy: O=C(O)C(=O)C[SiH3] | COC(O)(C[SiH3])C(=O)O | -8.9

Bond dissociation enthalpy

substituent: molecule | product | bond dissociation enthalpy (kcal/mol)
tert-butyl: CC(C)(C)C1C=COC1 | CC(C)(C)[C]1C=COC1 + [H] | 81.9
trifluoromethyl: FC(F)(F)C1C=COC1 | FC(F)(F)[C]1C=COC1 + [H] | 83.9
trimethylsilyl: C[Si](C)(C)C1C=COC1 | C[Si](C)(C)[C]1C=COC1 + [H] | 77.4
isopropyl: CC(C)C1C=COC1 | CC(C)[C]1C=COC1 + [H] | 81.7
4-aminophenyl: Nc1ccc(C2C=COC2)cc1 | Nc1ccc([C]2C=COC2)cc1 + [H] | 74.3

hydroxy: CP(C)CC(N)(O)O | CP(C)C[C](O)O + [NH2] | 91.3
2-furyl: CP(C)CC(N)(O)c1ccco1 | CP(C)C[C](O)c1ccco1 + [NH2] | 73.6
nitro: CP(C)CC(N)(O)[N+](=O)[O-] | CP(C)C[C](O)[N+](=O)[O-] + [NH2] | 77.2
4-cyanophenyl: CP(C)CC(N)(O)c1ccc(C#N)cc1 | CP(C)C[C](O)c1ccc(C#N)cc1 + [NH2] | 74.4
isopropenyl: C=C(C)C(N)(O)CP(C)C | C=C(C)[C](O)CP(C)C + [NH2] | 73.8